Acidities, calculated (isolated molecules, 298.15 K, machine-learned potential, ±0.6 kcal/mol)

**CN1CCC(C=O)CC1=O**

| ion formed | atom | deprotonation enthalpy (kcal/mol) |
| --- | --- | --- |
| CN1CC[C-](C=O)CC1=O | C | 354.7 |
| CN1CCC(C=O)[CH-]C1=O | C | 365.4 |

**C=Cc1ccc2cc(NC(C)=O)oc2c1**

| ion formed | atom | deprotonation enthalpy (kcal/mol) |
| --- | --- | --- |
| C=Cc1ccc2cc([N-]C(C)=O)oc2c1 | N | 335.0 |
| C=Cc1ccc2cc(NC([CH2-])=O)oc2c1 | C | 359.0 |

**CSc1ccc2cccc(C(=O)O)c2c1**

| ion formed | atom | deprotonation enthalpy (kcal/mol) |
| --- | --- | --- |
| CSc1ccc2cccc(C(=O)[O-])c2c1 | O | 335.7 |

**CC(=O)Nc1cc(CN)[nH]n1**

| ion formed | atom | deprotonation enthalpy (kcal/mol) |
| --- | --- | --- |
| CC(=O)Nc1cc(CN)[n-]n1 | N | 344.1 |
| CC(=O)[N-]c1cc(CN)[nH]n1 | N | 354.4 |
| [CH2-]C(=O)Nc1cc(CN)[nH]n1 | C | 372.3 |
| CC(=O)Nc1cc(C[NH-])[nH]n1 | N | 377.3 |